Deprotonation enthalpies of COC(=O)CNC(=O)CN(C)C (calculated, gas phase, 298.15 K, ±2 kJ/mol)

| ion formed | atom | deprotonation enthalpy (kJ/mol) |
| --- | --- | --- |
| COC(=O)C[N-]C(=O)CN(C)C | N | 1489 |
| COC(=O)[CH-]NC(=O)CN(C)C | C | 1513 |
| COC(=O)CNC(=O)[CH-]N(C)C | C | 1562 |